**Computed heats of reaction (isolated molecules, 298.15 K, machine-learned potential, ±0.8 kcal/mol)**

reaction: type, reaction enthalpy (kcal/mol)
- O=C(O)CNC(=O)NCc1ccccc1 ⇌ CNC(=O)NCc1ccccc1 + O=C=O: loss of carbon dioxide, -5.3
- O=C(O)CNC(=O)NCc1ccccc1 + ClCl ⇌ O=C(NCc1ccccc1)NC(Cl)C(=O)O + Cl: chlorination of a saturated carbon, -27.5
- O=C(O)CNC(=O)NCc1ccccc1 + ClCl ⇌ O=C(O)CNC(=O)NCc1ccc(Cl)cc1 + Cl: chlorination of the aromatic ring, -29.5
- O=C(O)CNC(=O)NCc1ccccc1 + ClCl ⇌ O=C(O)CNC(=O)NC(Cl)c1ccccc1 + Cl: chlorination of a saturated carbon, -29.7
- O=C(O)CNC(=O)NCc1ccccc1 + C ⇌ CNC(=O)NCC(=O)O + Cc1ccccc1: exchange of groups with methane, 4.4
- O=C(O)CNC(=O)NCc1ccccc1 + O[N+](=O)[O-] ⇌ O=C(O)CNC(=O)NCc1ccccc1[N+](=O)[O-] + O: nitration of the aromatic ring with nitric acid, -30.7
- O=C(O)CNC(=O)NCc1ccccc1 + C ⇌ CCNC(=O)NCc1ccccc1 + O=CO: exchange of groups with methane, 9.1
- O=C(O)CNC(=O)NCc1ccccc1 + CO ⇌ COC(=O)CNC(=O)NCc1ccccc1 + O: esterification with methanol, -5.1
- O=C(O)CNC(=O)NOC(F)(F)F ⇌ CNC(=O)NOC(F)(F)F + O=C=O: loss of carbon dioxide, -6.3
- O=C(O)CNC(=O)NOC(F)(F)F + O ⇌ NOC(F)(F)F + O=C(O)CNC(=O)O: hydrolysis of the C(=O)-N bond, -0.7
- O=C(O)CNC(=O)NOC(F)(F)F + ClCl ⇌ O=C(NOC(F)(F)F)NC(Cl)C(=O)O + Cl: chlorination of a saturated carbon, -25.8
- O=C(O)CNC(=O)NOC(F)(F)F + C ⇌ CC(=O)O + CNC(=O)NOC(F)(F)F: exchange of groups with methane, 2.8
- O=C(O)CNC(=O)NOC(F)(F)F + CO ⇌ COC(=O)CNC(=O)NOC(F)(F)F + O: esterification with methanol, -5.4
- O=C(O)CNC(=O)NOC(F)(F)F + C ⇌ CCNC(=O)NOC(F)(F)F + O=CO: exchange of groups with methane, 8.0
- O=C(O)CNC(=O)NOC(F)(F)F + CN ⇌ CNC(=O)CNC(=O)NOC(F)(F)F + O: condensation of the acid with methylamine, -7.8
- O=C(O)CNC(=O)NOC(F)(F)F + O ⇌ NCC(=O)O + O=C(O)NOC(F)(F)F: hydrolysis of the C(=O)-N bond, 8.6
- O=C(O)CNC(=O)Nc1ccc(C(F)(F)F)cc1 + ClCl ⇌ O=C(Nc1ccc(C(F)(F)F)cc1)NC(Cl)C(=O)O + Cl: chlorination of a saturated carbon, -26.8
- O=C(O)CNC(=O)Nc1ccc(C(F)(F)F)cc1 + CN ⇌ CNC(=O)CNC(=O)Nc1ccc(C(F)(F)F)cc1 + O: condensation of the acid with methylamine, -8.1
- O=C(O)CNC(=O)Nc1ccc(C(F)(F)F)cc1 + O[N+](=O)[O-] ⇌ O=C(O)CNC(=O)Nc1ccc(C(F)(F)F)c([N+](=O)[O-])c1 + O: nitration of the aromatic ring with nitric acid, -22.3
- O=C(O)CNC(=O)Nc1ccc(C(F)(F)F)cc1 + C ⇌ CC(=O)O + CNC(=O)Nc1ccc(C(F)(F)F)cc1: exchange of groups with methane, 3.7
- O=C(O)CNC(=O)Nc1ccc(C(F)(F)F)cc1 + C ⇌ Cc1ccc(NC(=O)NCC(=O)O)cc1 + FC(F)F: exchange of groups with methane, 6.8
- O=C(O)CNC(=O)Nc1ccc(C(F)(F)F)cc1 + ClCl ⇌ O=C(O)CNC(=O)Nc1ccc(C(F)(F)F)c(Cl)c1 + Cl: chlorination of the aromatic ring, -26.1
- O=C(O)CNC(=O)Nc1ccc(C(F)(F)F)cc1 + ClCl ⇌ O=C(O)CNC(=O)Nc1ccc(C(F)(F)F)cc1Cl + Cl: chlorination of the aromatic ring, -29.7
- O=C(O)CNC(=O)Nc1ccc(C(F)(F)F)cc1 + O[N+](=O)[O-] ⇌ O=C(O)CNC(=O)Nc1ccc(C(F)(F)F)cc1[N+](=O)[O-] + O: nitration of the aromatic ring with nitric acid, -29.6
- O=C(O)CNC(=O)Nc1ccco1 + C ⇌ CC(=O)O + CNC(=O)Nc1ccco1: exchange of groups with methane, 4.1
- O=C(O)CNC(=O)Nc1ccco1 + CN ⇌ CNC(=O)CNC(=O)Nc1ccco1 + O: condensation of the acid with methylamine, -7.5
- O=C(O)CNC(=O)Nc1ccco1 ⇌ CNC(=O)Nc1ccco1 + O=C=O: loss of carbon dioxide, -4.9
- O=C(O)CNC(=O)Nc1ccco1 + ClCl ⇌ O=C(O)CNC(=O)Nc1cc(Cl)co1 + Cl: chlorination of the aromatic ring, -23.8
- O=C(O)CNC(=O)Nc1ccco1 + ClCl ⇌ O=C(O)CNC(=O)Nc1occc1Cl + Cl: chlorination of the aromatic ring, -25.3
- O=C(O)CNC(=O)Nc1ccco1 + O[N+](=O)[O-] ⇌ O=C(O)CNC(=O)Nc1ccc([N+](=O)[O-])o1 + O: nitration of the aromatic ring with nitric acid, -26.0
- O=C(O)CNC(=O)Nc1ccco1 + CO ⇌ COC(=O)CNC(=O)Nc1ccco1 + O: esterification with methanol, -4.7
- O=C(O)CNC(=O)Nc1ccco1 + O ⇌ NCC(=O)O + O=C(O)Nc1ccco1: hydrolysis of the C(=O)-N bond, 3.8
- O=C(O)NC(=O)NCCO + ClCl ⇌ O=C(O)NC(=O)NC(Cl)CO + Cl: chlorination of a saturated carbon, -27.7
- O=C(O)NC(=O)NCCO + O ⇌ NC(=O)NCCO + O=C(O)O: hydrolysis of the C(=O)-N bond, 6.2
- O=C(O)NC(=O)NCCO + CN ⇌ CNC(=O)NC(=O)NCCO + O: condensation of the acid with methylamine, -5.2
- O=C(O)NC(=O)NCCO + C ⇌ CCO + CNC(=O)NC(=O)O: exchange of groups with methane, 5.9
- O=C(O)NC(=O)NCCO ⇌ O=CCNC(=O)NC(=O)O + [H][H]: loss of hydrogen from the alcohol, 19.9
- O=C(O)NC(=O)NCCO + CO ⇌ COC(=O)NC(=O)NCCO + O: esterification with methanol, -5.0
- O=C(O)NC(=O)NCCO ⇌ C=CNC(=O)NC(=O)O + O: loss of water, 6.9
- O=C(O)NC(=O)NCCO + C ⇌ CCNC(=O)NC(=O)O + CO: exchange of groups with methane, 6.9
- O=CNC(=O)NC1CCC1 + OO ⇌ O=C(O)NC(=O)NC1CCC1 + O: oxidation of the C(=O)-H group with hydrogen peroxide, -84.4
- O=CNC(=O)NC1CCC1 + O ⇌ NC1CCC1 + O=CNC(=O)O: hydrolysis of the C(=O)-N bond, 8.4
- O=CNC(=O)NC1CCC1 + ClCl ⇌ O=CNC(=O)NC1CCC1Cl + Cl: chlorination of a saturated carbon, -32.6
- O=CNC(=O)NC1CCC1 + O ⇌ NC=O + O=C(O)NC1CCC1: hydrolysis of the C(=O)-N bond, 0.6
- O=CNC(=O)NC1CCC1 + ClCl ⇌ O=CNC(=O)NC1CC(Cl)C1 + Cl: chlorination of a saturated carbon, -31.7
- O=CNC(=O)NC1CCC1 + [H][H] ⇌ CCCCNC(=O)NC=O: opening of the four-membered ring with hydrogen, -33.4
- O=CNC(=O)NC1CCC1 + [H][H] ⇌ CCC(C)NC(=O)NC=O: opening of the four-membered ring with hydrogen, -35.8